## Effects of one substituent (computed, isolated molecules, 298.15 K, from a machine-learned potential, ±0.5 kcal/mol)

### Bond dissociation enthalpy

| substituent | molecule | product | bond dissociation enthalpy (kcal/mol) |
| --- | --- | --- | --- |
| isopropyl | CC(C)CC(C)(C)C1CC1 | [CH2]C(C)(CC(C)C)C1CC1 + [H] | 101.3 |
| aminomethyl | CC(C)(CCN)C1CC1 | [CH2]C(C)(CCN)C1CC1 + [H] | 101.3 |
| cyclopropyl | CC(C)(CC1CC1)C1CC1 | [CH2]C(C)(CC1CC1)C1CC1 + [H] | 101.7 |
| trifluoromethyl | CC(C)(CC(F)(F)F)C1CC1 | [CH2]C(C)(CC(F)(F)F)C1CC1 + [H] | 101.7 |
| phenyl | CC(C)(Cc1ccccc1)C1CC1 | [CH2]C(C)(Cc1ccccc1)C1CC1 + [H] | 101.8 |
| benzyl | CC(C)(CCc1ccccc1)C1CC1 | [CH2]C(C)(CCc1ccccc1)C1CC1 + [H] | 101.9 |
| acetyl | CC(=O)CC(C)(C)C1CC1 | [CH2]C(C)(CC(C)=O)C1CC1 + [H] | 102.2 |
| hydroxy | CC(C)(CO)C1CC1 | [CH2]C(C)(CO)C1CC1 + [H] | 102.7 |

### Proton affinity

| substituent | molecule | product | proton affinity (kcal/mol) |
| --- | --- | --- | --- |
| fluoro | CCCC(O)CF | CCCC([OH2+])CF | 187.9 |
| trifluoromethyl | CCCC(O)CC(F)(F)F | CCCC([OH2+])CC(F)(F)F | 188.3 |
| H | CCCC(C)O | CCCC(C)[OH2+] | 192.9 |
| ethynyl | C#CCC(O)CCC | C#CCC([OH2+])CCC | 193.5 |
| methylthio | CCCC(O)CSC | CCCC([OH2+])CSC | 199.2 |
| cyclopropyl | CCCC(O)CC1CC1 | CCCC([OH2+])CC1CC1 | 199.6 |
| phenyl | CCCC(O)Cc1ccccc1 | CCCC([OH2+])Cc1ccccc1 | 199.9 |
| benzyl | CCCC(O)CCc1ccccc1 | CCCC([OH2+])CCc1ccccc1 | 204.8 |

| substituent | molecule | product | proton affinity (kcal/mol) |
| --- | --- | --- | --- |
| mercapto | O=C=NCS | O=C=[NH+]CS | 184.4 |
| chloromethyl | O=C=NCCCl | O=C=[NH+]CCCl | 184.6 |
| ethyl | CCCN=C=O | CCC[NH+]=C=O | 188.1 |
| isopropenyl | C=C(C)CN=C=O | C=C(C)C[NH+]=C=O | 188.3 |
| hydroxymethyl | O=C=NCCO | O=C=[NH+]CCO | 190.6 |
| allyl | C=CCCN=C=O | C=CCC[NH+]=C=O | 190.9 |
| 4-methylphenyl | Cc1ccc(CN=C=O)cc1 | Cc1ccc(C[NH+]=C=O)cc1 | 194.4 |
| 4-methoxyphenyl | COc1ccc(CN=C=O)cc1 | COc1ccc(C[NH+]=C=O)cc1 | 195.7 |